# Proton affinities (computed, isolated molecules, 298.15 K, from a machine-learned potential, ±2 kJ/mol)

## COC(=O)C1OCCS1

ion formed: atom | proton affinity (kJ/mol)
COC(=[OH+])C1OCCS1: O | 849
COC(=O)C1OCC[SH+]1: S | 828
COC(=O)C1[OH+]CCS1: O | 823
C[OH+]C(=O)C1OCCS1: O | 766

## COC(=O)N1CC1C

COC(=[OH+])N1CC1C: O | 863
C[OH+]C(=O)N1CC1C: O | 768

## COC(=O)N1CCC1N

COC(=[OH+])N1CCC1N: O | 918
COC(=O)N1CCC1[NH3+]: N | 916

## COC(=O)N1CCOC1

COC(=[OH+])N1CCOC1: O | 869
COC(=O)N1CC[OH+]C1: O | 807
C[OH+]C(=O)N1CCOC1: O | 754

## COC(=O)NC1CCS1

COC(=[OH+])NC1CCS1: O | 859
C[OH+]C(=O)NC1CCS1: O | 798

## COC(=O)c1ccsn1

COC(=O)c1ccs[nH+]1: N | 883
COC(=[OH+])c1ccsn1: O | 859
C[OH+]C(=O)c1ccsn1: O | 783

## COC(=O)c1cnns1

COC(=O)c1c[nH+]ns1: N | 862
COC(=O)c1cn[nH+]s1: N | 837
COC(=[OH+])c1cnns1: O | 779
C[OH+]C(=O)c1cnns1: O | 692

## COC(=O)c1cnon1

COC(=[OH+])c1cnon1: O | 788
COC(=O)c1cno[nH+]1: N | 779
COC(=O)c1c[nH+]on1: N | 772
C[OH+]C(=O)c1cnon1: O | 711

## COC(=O)c1cnsc1

COC(=O)c1c[nH+]sc1: N | 868
COC(=[OH+])c1cnsc1: O | 820
C[OH+]C(=O)c1cnsc1: O | 734

## COC(=O)c1conn1

COC(=[OH+])c1conn1: O | 810
COC(=O)c1con[nH+]1: N | 800
COC(=O)c1co[nH+]n1: N | 758
C[OH+]C(=O)c1conn1: O | 728

## COC(=O)c1ncno1

COC(=O)c1[nH+]cno1: N | 832
COC(=O)c1nc[nH+]o1: N | 792
COC(=[OH+])c1ncno1: O | 790
C[OH+]C(=O)c1ncno1: O | 712

## COC(=O)c1ncsn1

COC(=O)c1nsc[nH+]1: N | 875
COC(=O)c1ncs[nH+]1: N | 848
COC(=[OH+])c1ncsn1: O | 847
C[OH+]C(=O)c1ncsn1: O | 768